Reaction enthalpies from bond strengths, computed (gas phase, 298.15 K, bond dissociation enthalpies in kcal/mol, ±0.6 kcal/mol)

CSc1ccccc1C(C)C + chlorine, ClCl -> CSc1ccccc1C(C)(C)Cl + hydrogen chloride, Cl: ΔH -27.7 kcal/mol
  broken: C-H in CSc1ccccc1C(C)C 90.6, Cl-Cl in chlorine, ClCl 57.8
  formed: C-Cl in CSc1ccccc1C(C)(C)Cl 73.1, H-Cl in hydrogen chloride, Cl 103.0

COC(=O)CC(C(C)=O)C(=O)O + methane, C -> dimethyl ether, COC + CC(=O)C(CC=O)C(=O)O: ΔH 32.2 kcal/mol
  broken: O-C in COC(=O)CC(C(C)=O)C(=O)O 101.9, C-H in methane, C 104.7
  formed: O-C in dimethyl ether, COC 83.5, C-H in CC(=O)C(CC=O)C(=O)O 90.9

CC(C)c1ccnc(C(N)=O)n1 + ammonia, N -> urea, NC(N)=O + CC(C)c1ccncn1: ΔH -1.6 kcal/mol
  broken: C-C in CC(C)c1ccnc(C(N)=O)n1 96.5, N-H in ammonia, N 107.2
  formed: C-N in urea, NC(N)=O 96.9, C-H in CC(C)c1ccncn1 108.4

NC(Cc1ccccc1)C(=O)OC[N+](=O)[O-] + water, O -> NC(O)C(=O)OC[N+](=O)[O-] + toluene, Cc1ccccc1: ΔH 9.9 kcal/mol
  broken: C-C in NC(Cc1ccccc1)C(=O)OC[N+](=O)[O-] 58.1, O-H in water, O 118.6
  formed: C-O in NC(O)C(=O)OC[N+](=O)[O-] 77.3, C-H in toluene, Cc1ccccc1 89.5

CC(=O)CCC#N + hydrogen sulfide, S -> CC(=O)CC(S)C#N + hydrogen, [H][H]: ΔH 16.0 kcal/mol
  broken: C-H in CC(=O)CCC#N 93.4, S-H in hydrogen sulfide, S 90.9
  formed: C-S in CC(=O)CC(S)C#N 64.2, H-H in hydrogen, [H][H] 104.1

c1csc(C2CN2)c1 + hydrogen chloride, Cl -> ClC1NC1c1cccs1 + hydrogen, [H][H]: ΔH 13.5 kcal/mol
  broken: C-H in c1csc(C2CN2)c1 105.0, Cl-H in hydrogen chloride, Cl 103.0
  formed: C-Cl in ClC1NC1c1cccs1 90.4, H-H in hydrogen, [H][H] 104.1